## Calculated conformers (gas phase, atoms numbered as in the SMILES, hydrogens last, ±0.004 eV)

### Nc1ccc([C@H]2C(=O)NC(=O)[C@H]2F)cc1

{"conformer": "1", "shape": "H16-N1-C2-C3 -157°; C4-C5-C6-C7 -45°", "relative_energy_ev": 0.000}
{"conformer": "2", "shape": "H16-N1-C2-C3 25°; C4-C5-C6-C7 98°", "relative_energy_ev": 0.003}
{"conformer": "3", "shape": "H16-N1-C2-C3 157°; C4-C5-C6-C7 -138°", "relative_energy_ev": 0.069}

### Nc1ccc([C@H]2C(=O)NC(=O)[C@@H]2F)cc1

{"conformer": "1", "shape": "H16-N1-C2-C3 156°; C4-C5-C6-C7 -45°", "relative_energy_ev": 0.000}
{"conformer": "2", "shape": "H16-N1-C2-C3 26°; C4-C5-C6-C7 -34°", "relative_energy_ev": 0.000}
{"conformer": "3", "shape": "H16-N1-C2-C3 -26°; C4-C5-C6-C7 -77°", "relative_energy_ev": 0.021}

### CCOC#Cc1cn[nH]c1

{"conformer": "1", "shape": "C1-C2-O3-C4 -69°", "relative_energy_ev": 0.000}
{"conformer": "2", "shape": "C1-C2-O3-C4 179°", "relative_energy_ev": 0.000}
{"conformer": "3", "shape": "C1-C2-O3-C4 -69°", "relative_energy_ev": 0.001}